**Conformers, calculated (gas phase, atoms numbered as in the SMILES, hydrogens last, machine-learned potential, ±0.1 kcal/mol)**

CC(=O)[SiH2]CCCl:

conformer: shape | energy above the lowest (kcal/mol)
1: C1-C2-Si4-C5 -144°; C2-Si4-C5-C6 37°; Si4-C5-C6-Cl7 51° | 0.00
2: C1-C2-Si4-C5 130°; C2-Si4-C5-C6 -88°; Si4-C5-C6-Cl7 54° | 0.60
3: C1-C2-Si4-C5 178°; C2-Si4-C5-C6 64°; Si4-C5-C6-Cl7 179° | 0.60
4: C1-C2-Si4-C5 168°; C2-Si4-C5-C6 153°; Si4-C5-C6-Cl7 58° | 1.14
5: C1-C2-Si4-C5 -180°; C2-Si4-C5-C6 180°; Si4-C5-C6-Cl7 180° | 1.44

OCCc1ocnc1Cl:

1: H10-O1-C2-C3 -58°; O1-C2-C3-C4 71°; C2-C3-C4-O5 -61° | 0.00
2: H10-O1-C2-C3 180°; O1-C2-C3-C4 -178°; C2-C3-C4-O5 72° | 0.44

CCc1cncc(C(C)C)c1:

1: C1-C2-C3-C4 -98°; C6-C7-C8-C9 114° | 0.00
2: C1-C2-C3-C4 91°; C6-C7-C8-C9 119° | 0.00
3: C1-C2-C3-C4 -97°; C6-C7-C8-C9 64° | 0.38
4: C1-C2-C3-C4 101°; C6-C7-C8-C9 68° | 0.40
5: C1-C2-C3-C4 -169°; C6-C7-C8-C9 62° | 1.25

CC[C@@]1(CO/C=N/O)c2nnnc(C)c2N1CNC:

1: C1-C2-C3-C4 -59°; C2-C3-C4-O5 -55°; C3-C4-O5-C6 -180°; C4-O5-C6-N7 0°; C6-N7-O8-H28 180° | 0.00
2: C1-C2-C3-C4 -60°; C2-C3-C4-O5 -58°; C3-C4-O5-C6 -179°; C4-O5-C6-N7 0°; C6-N7-O8-H28 -180° | 1.15
3: C1-C2-C3-C4 -64°; C2-C3-C4-O5 179°; C3-C4-O5-C6 -180°; C4-O5-C6-N7 -1°; C6-N7-O8-H28 -178° | 1.49
4: C1-C2-C3-C4 50°; C2-C3-C4-O5 169°; C3-C4-O5-C6 178°; C4-O5-C6-N7 -1°; C6-N7-O8-H28 -178° | 2.13
5: C1-C2-C3-C4 -174°; C2-C3-C4-O5 -59°; C3-C4-O5-C6 103°; C4-O5-C6-N7 -3°; C6-N7-O8-H28 -180° | 3.27